Calculated vibrations (gas phase, harmonic)

**N/C=C\C1CC1, C5H9N**

Vibrational wavenumbers, cm⁻¹: 75, 172, 262, 344, 378, 534, 640, 669, 725, 788, 827, 843, 937, 958, 984, 1049, 1073, 1079, 1135, 1142, 1196, 1207, 1228, 1310, 1365, 1453, 1470, 1512, 1647, 1713, 3129, 3138, 3148, 3178, 3199, 3226, 3242, 3559, 3674
Zero-point energy: 348.2 kJ/mol
Entropy at 298.15 K (vibrations below 60 cm^-1 counted as 60): 330.8 J/(mol K)
Rotational constants (GHz): 8.034, 2.414, 2.023

**O=C[C@@H]1CCC[C@H](CNc2ccc(NC(=O)c3nnsn3)cc2)C1, C16H19N5O2S**

Vibrational wavenumbers, cm⁻¹: 15, 21, 32, 42, 62, 67, 71, 82, 129, 136, 147, 178, 195, 219, 226, 263, 296, 313, 320, 354, 380, 394, 401, 417, 453, 475, 500, 519, 540, 544, 578, 586, 625, 634, 648, 664, 673, 686, 726, 756, 773, 799, 812, 817, 818, 847, 847, 855, 863, 876, 881, 894, 939, 945, 969, 979, 980, 1004, 1012, 1028, 1061, 1071, 1095, 1124, 1128, 1139, 1151, 1163, 1198, 1206, 1213, 1216, 1237, 1270, 1283, 1302, 1311, 1313, 1314, 1322, 1349, 1355, 1360, 1374, 1384, 1392, 1396, 1404, 1416, 1427, 1443, 1482, 1484, 1489, 1498, 1505, 1507, 1531, 1559, 1590, 1644, 1671, 1762, 1773, 2912, 2985, 3018, 3026, 3030, 3035, 3036, 3048, 3066, 3072, 3083, 3088, 3111, 3165, 3172, 3201, 3249, 3587, 3587
Zero-point energy: 907.3 kJ/mol
Entropy at 298.15 K (vibrations below 60 cm^-1 counted as 60): 641.2 J/(mol K)
Rotational constants (GHz): 0.717, 0.065, 0.063

**Cc1cncc(C(C)C)c1, C9H13N**

Vibrational wavenumbers, cm⁻¹: 21, 40, 117, 174, 214, 235, 262, 302, 316, 353, 453, 466, 538, 577, 586, 709, 734, 883, 893, 932, 945, 954, 966, 975, 1014, 1045, 1068, 1098, 1141, 1155, 1193, 1217, 1258, 1291, 1342, 1352, 1382, 1403, 1420, 1422, 1459, 1481, 1493, 1497, 1498, 1510, 1510, 1518, 1622, 1648, 3031, 3032, 3035, 3041, 3104, 3108, 3109, 3117, 3119, 3128, 3153, 3157, 3160
Zero-point energy: 526.2 kJ/mol
Entropy at 298.15 K (vibrations below 60 cm^-1 counted as 60): 416.2 J/(mol K)
Rotational constants (GHz): 2.249, 0.915, 0.759